**Reaction enthalpies from bond strengths, computed (isolated molecules, 298.15 K, bond dissociation enthalpies in kcal/mol, ±0.4 kcal/mol)**

CPF + [H][H] -> CP + F: ΔH 3.4 kcal/mol
  broken: P-F in CPF 116.7, H-H in [H][H] 104.1
  formed: P-H in CP 81.1, F-H in F 136.3